**Computed vibrations of O=C(Nc1ccccc1Oc1nnc[nH]1)[C@@H]1SCS[C@H]2OCC[C@H]21, C15H16N4O3S2 (isolated molecules, harmonic)**

Harmonic vibrations (cm^-1): 18, 21, 30, 45, 57, 60, 84, 96, 109, 143, 153, 166, 208, 213, 254, 277, 302, 304, 319, 327, 357, 382, 389, 463, 492, 520, 539, 554, 570, 602, 616, 641, 673, 686, 692, 696, 725, 729, 757, 764, 766, 776, 796, 799, 838, 848, 862, 868, 878, 892, 924, 936, 959, 961, 984, 999, 1013, 1027, 1051, 1060, 1060, 1094, 1100, 1105, 1122, 1134, 1158, 1174, 1191, 1208, 1220, 1232, 1244, 1247, 1251, 1278, 1296, 1298, 1307, 1315, 1328, 1339, 1380, 1380, 1387, 1398, 1433, 1452, 1483, 1501, 1515, 1531, 1543, 1562, 1598, 1643, 1658, 1747, 3026, 3059, 3061, 3072, 3074, 3112, 3133, 3139, 3140, 3195, 3204, 3216, 3236, 3277, 3600, 3659
Zero-point energy: 193.5 kcal/mol
Entropy at 298.15 K (vibrations below 60 cm^-1 counted as 60): 631.8 J/(mol K)
Rotational constants (GHz): 0.372, 0.149, 0.124